Electron affinities of radicals, computed (isolated molecules, 298.15 K, ±2 kJ/mol)

radical	anion	electron affinity (kJ/mol)
C=CC(=O)[CH]C(=O)SC	C=CC(=O)[CH-]C(=O)SC	302
CN(C)[C](O)C(=O)OCCO	CN(C)[C-](O)C(=O)OCCO	138
CN(C)C([O])C(=O)OCCO	CN(C)C([O-])C(=O)OCCO	271
CN(C)C(O)C(=O)OCC[O]	CN(C)C(O)C(=O)OCC[O-]	224
[O]CC(O)Cc1cccs1	[O-]CC(O)Cc1cccs1	252
[O]C(CO)Cc1cccs1	[O-]C(CO)Cc1cccs1	272
COC1CCCCC1[NH]	COC1CCCCC1[NH-]	90